Calculated tautomeric equilibria (isolated molecules, 298.15 K, ±0.018 eV)

tautomer A: tautomer B; ΔH (A to B) (eV); ΔG (A to B) (eV); B at equilibrium (%)
CCC1C=CC=CC1=O: CCc1ccccc1O; -0.841; -0.826; >99
CCC1C=CC=CC1=O: CCC1=CC=CCC1=O; -0.111; -0.129; >99